A relaxed molecule: computed positions (Å); atoms in no particular order

atom,x (Å),y (Å),z (Å)
H1,0.078,-3.518,1.358
H2,0.307,4.919,2.695
H3,-0.406,-4.889,-1.689
C4,-1.885,-2.303,-0.799
H5,-2.405,-2.349,0.158
H6,3.352,1.894,0.680
C7,2.417,1.572,0.229
H8,2.089,3.235,2.337
C9,1.344,2.603,0.426
C10,-2.224,-3.524,-1.680
H11,-1.309,-4.803,-0.163
H12,-1.983,-1.304,-1.218
H13,-1.422,3.889,-1.078
C14,1.321,3.373,1.587
C15,0.987,-1.683,1.066
C16,-1.013,-4.248,-1.054
C17,-0.651,3.738,-0.338
O18,0.856,-0.263,-0.864
H19,0.165,-2.454,-1.469
C20,-0.442,-2.865,-0.667
H21,-3.205,-3.979,-1.563
C22,0.239,-2.713,0.646
Cl23,-1.898,5.667,1.077
C24,1.278,-0.494,0.246
H25,-2.053,-3.308,-2.733
C26,0.326,4.319,1.797
C27,-0.653,4.490,0.828
H28,1.412,-1.683,2.059
C29,0.351,2.793,-0.532
O30,2.100,0.343,0.912
H31,2.568,1.362,-0.827
H32,0.355,2.187,-1.427

Bonds of each atom but hydrogen, with their lengths:
C4: H5 1.090, C10 1.543, H12 1.088, C20 1.554
C7: H6 1.087, C9 1.501, O30 1.441, H31 1.087
C9: C7 1.501, C14 1.393, C29 1.393
C10: C4 1.543, C16 1.544, H21 1.088, H25 1.088
C14: H8 1.082, C9 1.393, C26 1.389
C15: C22 1.340, C24 1.473, H28 1.080
C16: H3 1.087, C10 1.544, H11 1.091, C20 1.545
C17: H13 1.079, C27 1.387, C29 1.391
O18: C24 1.210
C20: C4 1.554, C16 1.545, H19 1.087, C22 1.487
C22: H1 1.087, C15 1.340, C20 1.487
Cl23: C27 1.731
C24: C15 1.473, O18 1.210, O30 1.349
C26: H2 1.080, C14 1.389, C27 1.388
C27: C17 1.387, Cl23 1.731, C26 1.388
C29: C9 1.393, C17 1.391, H32 1.081
O30: C7 1.441, C24 1.349

Double bonds: C15=C22, O18=C24
Aromatic bonds: C9:C14, C9:C29, C14:C26, C17:C27, C17:C29, C26:C27

SMILES: O=C(/C=C\C1CCC1)OCc1ccc(Cl)cc1

Atoms in the order of the SMILES: O18, C24, C15, C22, C20, C16, C10, C4, O30, C7, C9, C14, C26, C27, Cl23, C17, C29